Computed forces (±0.009 eV/Å), one bond to hydrogen stretched or pressed. Atoms in the order of the SMILES, hydrogens last

molecule	bond	relaxed length (Å)	length (Å)	force on H, away from its neighbour (eV/Å)	energy above the relaxed shape (eV)
C#C[C@@H](C=C)C[C@H](C=C)OC(F)(F)F	C9–H24	1.08	1.19	-2.82	0.17